Calculated bond lengths and angles of CCO[C@H]1CCC[C@H](C(=O)O)CC1 (gas phase, atoms numbered as in the SMILES, hydrogens last):

{"bond": "C1-C2", "length_angstrom": 1.510}
{"bond": "C2-O3", "length_angstrom": 1.413}
{"bond": "O3-C4", "length_angstrom": 1.423}
{"bond": "C4-C5", "length_angstrom": 1.529}
{"bond": "C5-C6", "length_angstrom": 1.529}
{"bond": "C6-C7", "length_angstrom": 1.528}
{"bond": "C7-C8", "length_angstrom": 1.536}
{"bond": "C8-C9", "length_angstrom": 1.511}
{"bond": "C9=O10", "length_angstrom": 1.204}
{"bond": "C9-O11", "length_angstrom": 1.352}
{"bond": "C8-C12", "length_angstrom": 1.542}
{"bond": "C12-C13", "length_angstrom": 1.529}
{"bond": "C13-C4", "length_angstrom": 1.518}

{"angle": "C1-C2-O3", "value_degrees": 107.9}
{"angle": "C2-O3-C4", "value_degrees": 114.3}
{"angle": "O3-C4-C5", "value_degrees": 112.3}
{"angle": "O3-C4-C13", "value_degrees": 105.8}
{"angle": "C5-C4-C13", "value_degrees": 114.5}
{"angle": "C4-C5-C6", "value_degrees": 113.3}
{"angle": "C5-C6-C7", "value_degrees": 115.6}
{"angle": "C6-C7-C8", "value_degrees": 117.0}
{"angle": "C7-C8-C9", "value_degrees": 111.9}
{"angle": "C7-C8-C12", "value_degrees": 115.9}
{"angle": "C9-C8-C12", "value_degrees": 109.2}
{"angle": "C8-C9-O10", "value_degrees": 127.0}
{"angle": "C8-C9-O11", "value_degrees": 111.3}
{"angle": "O10-C9-O11", "value_degrees": 121.7}